A distorted molecule: computed positions (bohr) and forces (hartree/bohr, ±0.00018); atoms in the order of the SMILES, hydrogens last

**COc1ccc(/C(O)=C/C(C)=O)cc1**

Energy above the relaxed shape: 0.2245 hartree

atom,x (bohr),y (bohr),z (bohr),Fx (hartree/bohr),Fy (hartree/bohr),Fz (hartree/bohr)
C1,1.166,-0.740,9.263,0.1449,0.0986,0.0722
O2,1.134,1.412,7.829,-0.0246,-0.0052,-0.1084
C3,0.684,0.586,4.846,0.0311,-0.1038,0.2268
C4,0.510,-1.945,4.413,-0.0106,0.0637,-0.1019
C5,0.088,-2.371,1.872,-0.0210,-0.0183,-0.0491
C6,-0.340,-0.369,0.040,0.0471,0.0262,0.0469
C7,-0.404,-1.021,-2.607,-0.0350,-0.0765,0.0659
O8,-0.938,-3.424,-2.961,-0.0066,-0.0451,-0.0187
C9,-0.501,0.383,-4.531,0.0392,0.1890,-0.0478
C10,-0.797,-0.238,-7.116,0.0061,0.1402,0.0317
C11,-0.851,1.842,-9.081,0.1256,0.0004,0.0157
O12,-1.123,-2.315,-7.593,-0.0286,-0.1714,-0.0649
C13,-0.002,2.229,0.866,0.0078,-0.1932,0.0935
C14,0.501,2.421,3.447,-0.0359,0.2121,-0.1220
H15,2.875,-1.846,8.864,-0.0072,-0.0074,-0.0002
H16,-0.368,-1.710,9.385,-0.1004,-0.0604,0.0085
H17,1.758,0.429,11.211,-0.0223,-0.0475,-0.0339
H18,0.587,-3.414,5.510,0.0093,-0.0710,0.0695
H19,-0.088,-4.348,1.062,0.0037,0.0273,0.0160
H20,-1.290,-3.636,-4.837,0.0099,0.0005,0.0227
H21,-0.015,2.541,-4.133,-0.0134,-0.0466,-0.0106
H22,-2.129,1.572,-10.449,-0.0559,-0.0072,-0.0441
H23,-0.696,3.774,-8.268,-0.0040,-0.0162,-0.0105
H24,1.229,1.379,-10.383,-0.0574,0.0189,0.0410
H25,-0.211,3.457,-0.370,-0.0170,0.1258,-0.1014
H26,0.280,4.453,4.125,0.0151,-0.0330,0.0030